# Isomers, calculated (isolated molecules, 298.15 K, ±1.2 kJ/mol)

## C18H23N5S

| isomer | relative enthalpy (kJ/mol) |
| --- | --- |
| c1cc(S[C@H]2CC[C@H]3CC[C@@H]4CNCN[C@H]4[C@@H]32)c2nncnc2c1 | 0 |
| c1cc(S[C@H]2CC[C@H]3CC[C@@H]4CNCN[C@H]4[C@H]32)c2nncnc2c1 | 17 |
| c1cc(S[C@H]2CC[C@H]3CC[C@@H]4CNCN[C@@H]4[C@H]32)c2nncnc2c1 | 33 |
| c1cc(S[C@H]2CC[C@H]3CC[C@H]4CNCN[C@H]4[C@H]32)c2nncnc2c1 | 41 |

## C6H9ClO3

| isomer | relative enthalpy (kJ/mol) |
| --- | --- |
| CO[C@H]1C(=O)OC[C@@H]1CCl | 0 |
| CO[C@H]1C(=O)OC[C@H]1CCl | 2 |

## C16H24N4O2S

| isomer | relative enthalpy (kJ/mol) |
| --- | --- |
| N#CCO[C@]12CCC[C@]1(Oc1cc[nH]c1)CNCS[C@@H](CN)C2 | 0 |
| N#CCO[C@]12CCC[C@]1(Oc1cc[nH]c1)CNCS[C@H](CN)C2 | 5 |
| N#CCO[C@]12CCC[C@@]1(Oc1cc[nH]c1)CNCS[C@@H](CN)C2 | 26 |
| N#CCO[C@]12CCC[C@@]1(Oc1cc[nH]c1)CNCS[C@H](CN)C2 | 26 |

## C6H5BrO

| isomer | relative enthalpy (kJ/mol) |
| --- | --- |
| Br/C=C/c1ccco1 | 0 |
| Br/C=C\c1ccco1 | 2 |

## C16H21FN2O2S

| isomer | relative enthalpy (kJ/mol) |
| --- | --- |
| O=C[C@H]1CC[C@@H]2CCC[C@H](C(=O)Nc3cccs3)[C@@]2(F)NC1 | 0 |
| O=C[C@H]1CC[C@H]2CCC[C@@H](C(=O)Nc3cccs3)[C@]2(F)NC1 | 2 |
| O=C[C@H]1CC[C@@H]2CCC[C@@H](C(=O)Nc3cccs3)[C@]2(F)NC1 | 3 |
| O=C[C@H]1CC[C@H]2CCC[C@H](C(=O)Nc3cccs3)[C@@]2(F)NC1 | 13 |

## C6H12FNO2S

| isomer | relative enthalpy (kJ/mol) |
| --- | --- |
| CS(=O)(=O)[C@H]1CCC[C@H](F)N1 | 0 |
| CS(=O)(=O)[C@H]1CCC[C@@H](F)N1 | 15 |

## C17H20ClF2N3O

| isomer | relative enthalpy (kJ/mol) |
| --- | --- |
| CCc1cncc2nc([C@](C)(CNC(C)=O)[C@H](Cl)C(F)F)ccc12 | 0 |
| CCc1cncc2nc([C@](C)(CNC(C)=O)[C@@H](Cl)C(F)F)ccc12 | 5 |

## C6H6F3NO3

| isomer | relative enthalpy (kJ/mol) |
| --- | --- |
| NC(=O)COC(=O)/C=C/C(F)(F)F | 0 |
| NC(=O)COC(=O)/C=C\C(F)(F)F | 16 |